# Electron affinities of radicals (calculated, gas phase, 298.15 K, ±0.5 kcal/mol)

radical: anion; electron affinity (kcal/mol)
- CC(C)(C)C(C[O])CO: CC(C)(C)C(C[O-])CO; 60.2
- [CH2]S(=O)(=O)C1COOO1: [CH2-]S(=O)(=O)C1COOO1; 62.8
- CCCCC(C)C[NH]: CCCCC(C)C[NH-]; 18.7
- [O]CCOc1nnsn1: [O-]CCOc1nnsn1; 54.9
- N#Cc1ccc([NH])cn1: N#Cc1ccc([NH-])cn1; 62.7
- CC(C)(C)C1CC[N]C1: CC(C)(C)C1CC[N-]C1; 16.7
- [NH]c1ccccc1CN: [NH-]c1ccccc1CN; 42.9
- [O]C(=O)C1=CCCC1: O=C([O-])C1=CCCC1; 78.2